# Calculated reaction enthalpies from bond strengths (gas phase, 298.15 K, bond dissociation enthalpies in kcal/mol, ±0.4 kcal/mol)

O=C(CCl)C(O)O + hydrogen ([H][H]) -> O=C(CO)CCl + water (O)
Broken: C-O in O=C(CCl)C(O)O 80.3, H-H in hydrogen ([H][H]) 104.1
Formed: C-H in O=C(CO)CCl 79.6, O-H in water (O) 118.6
ΔH = 184.4 - 198.2 = -13.8 kcal/mol

ClCC#CCCl + chlorine (ClCl) -> ClCC#CC(Cl)Cl + hydrogen chloride (Cl)
Broken: C-H in ClCC#CCCl 86.7, Cl-Cl in chlorine (ClCl) 57.8
Formed: C-Cl in ClCC#CC(Cl)Cl 65.0, H-Cl in hydrogen chloride (Cl) 103.0
ΔH = 144.5 - 168.0 = -23.5 kcal/mol